## Calculated heats of reaction (gas phase, 298.15 K, ±0.7 kcal/mol)

reaction	reaction enthalpy (kcal/mol)
O=C(O)C1CCCC1C(O)Cl + hydrogen chloride, Cl ⇌ O=C(O)C1CCCC1CO + chlorine, ClCl	35.4
ammonia, N + O=C(O)C1(F)CCOC1 ⇌ NC(=O)C1(F)CCOC1 + water, O	-5.9
CC(C)C(C)(Cl)CN(C)C + hydrogen chloride, Cl ⇌ CC(C)C(C)CN(C)C + chlorine, ClCl	31.7
O=C1C(CO)CCC1C1CCC1 + hydrogen chloride, Cl ⇌ O=C1C(CCl)CCC1C1CCC1 + water, O	-4.4
C#CC(Cl)CC(O)C(O)[SiH3] + hydrogen chloride, Cl ⇌ C#CCCC(O)C(O)[SiH3] + chlorine, ClCl	26.1
CCc1noc(S)c1Cl + hydrogen chloride, Cl ⇌ CCc1cc(S)on1 + chlorine, ClCl	26.1
C#CCC(=O)N(C)CC(=O)O + methanol, CO ⇌ C#CCC(=O)N(C)CC(=O)OC + water, O	-5.4
methyl formate, COC=O + Cc1ncccc1CN ⇌ COC(=O)c1ncccc1CN + methane, C	-5.5